# Geometry and vibrations, computed (gas phase, Å, at the energy minimum)

## C=C/C=C(\CC)C(=O)C=C, C9H12O

22
C=C/C=C(\CC)C(=O)C=C C9H12O
H 0.14 -2.78 2.49
H 3.08 -1.49 -3.08
H 0.78 -1.53 0.53
H -0.70 1.82 1.40
C 0.15 0.42 0.03
C -2.10 1.50 -0.21
H -2.09 1.34 -1.28
H -1.14 0.00 2.43
H -0.21 2.50 -0.14
H 1.96 -0.11 -3.62
H -1.00 -2.04 3.74
C 0.19 -0.67 0.83
O 0.58 1.29 -2.10
C -0.68 1.64 0.33
C -0.53 -0.82 2.08
H -2.61 0.65 0.26
H 2.24 -1.24 -0.80
C 0.85 0.43 -1.28
H -2.68 2.40 -0.00
C -0.46 -1.94 2.81
C 2.34 -0.75 -2.83
C 1.87 -0.62 -1.59

Frequencies (harmonic, cm-1): 47, 60, 74, 110, 144, 194, 218, 238, 279, 351, 380, 409, 434, 490, 604, 664, 676, 756, 804, 821, 912, 921, 941, 972, 988, 1008, 1019, 1040, 1077, 1098, 1125, 1179, 1267, 1307, 1314, 1328, 1350, 1396, 1410, 1446, 1461, 1496, 1505, 1516, 1632, 1655, 1681, 1707, 3039, 3064, 3104, 3119, 3131, 3148, 3155, 3171, 3186, 3209, 3246, 3255
Zero-point energy: 486 kJ/mol
Entropy at 298.15 K (vibrations below 60 cm^-1 counted as 60): 439.8 J/(mol K)
Rotational constants (GHz): 1.720, 0.895, 0.617

## C=C/C=C(/CC)C(=O)CC, C9H14O

24
C=C/C=C(/CC)C(=O)CC C9H14O
H 0.93 -0.23 -2.55
C -2.26 -2.37 0.03
H -3.23 -2.52 0.49
H 2.20 1.16 -4.11
H -1.56 -0.98 1.53
H -1.61 -3.19 0.32
C 0.83 0.41 2.53
C 1.03 1.18 -0.89
C -1.66 -1.04 0.44
O 0.23 -1.64 -0.87
H 2.40 2.46 -2.80
H -2.31 -0.21 0.16
C 2.00 1.49 -3.10
H 1.90 0.40 2.35
C 1.30 0.74 -2.24
H 0.48 2.20 1.39
C 0.32 0.55 0.07
H -2.38 -2.43 -1.05
H 0.49 -0.63 2.58
H -0.96 1.24 1.65
H 1.42 2.17 -0.64
C 0.11 1.18 1.42
C -0.30 -0.79 -0.18
H 0.65 0.87 3.50

Frequencies (harmonic, cm-1): 40, 67, 100, 125, 150, 178, 201, 216, 240, 273, 320, 336, 397, 465, 555, 572, 636, 677, 745, 796, 823, 920, 938, 956, 959, 1008, 1029, 1057, 1075, 1100, 1108, 1127, 1169, 1247, 1285, 1288, 1320, 1354, 1361, 1395, 1417, 1421, 1460, 1462, 1495, 1500, 1505, 1507, 1514, 1631, 1680, 1740, 3032, 3038, 3042, 3055, 3071, 3084, 3114, 3124, 3127, 3132, 3138, 3144, 3212, 3243
Zero-point energy: 547 kJ/mol
Entropy at 298.15 K (vibrations below 60 cm^-1 counted as 60): 446.2 J/(mol K)
Rotational constants (GHz): 1.563, 0.914, 0.638

## C=C/C=C(\CC)C(=O)CC, C9H14O

24
C=C/C=C(\CC)C(=O)CC C9H14O
H 2.50 -0.38 -0.47
C -1.72 -2.82 -1.39
C -0.39 1.18 -0.03
H -2.06 -1.13 -0.08
O 0.80 -2.11 -0.63
H 2.29 1.28 0.08
H 3.27 -0.15 1.89
H 1.88 -1.23 1.79
C -1.01 3.48 0.52
C 0.01 -1.19 -0.58
H -2.03 3.29 0.24
C 1.94 0.26 0.22
H -1.12 -3.09 -2.25
C -0.08 2.52 0.43
H -0.76 4.47 0.87
H 1.67 0.43 2.36
H -1.49 -3.53 -0.60
H -1.43 1.02 -0.29
C -1.44 -1.40 -0.95
H 0.94 2.74 0.73
H -1.70 -0.69 -1.73
C 2.21 -0.20 1.65
H -2.77 -2.93 -1.65
C 0.48 0.16 -0.14

Frequencies (harmonic, cm-1): 44, 65, 81, 115, 129, 176, 215, 226, 242, 262, 338, 376, 405, 445, 505, 640, 656, 678, 752, 813, 821, 899, 921, 940, 971, 1012, 1019, 1034, 1088, 1093, 1103, 1133, 1178, 1261, 1292, 1305, 1324, 1338, 1370, 1405, 1415, 1422, 1461, 1472, 1495, 1501, 1506, 1508, 1515, 1634, 1684, 1722, 3038, 3039, 3055, 3068, 3077, 3105, 3119, 3130, 3132, 3140, 3148, 3167, 3186, 3246
Zero-point energy: 548 kJ/mol
Entropy at 298.15 K (vibrations below 60 cm^-1 counted as 60): 448.8 J/(mol K)
Rotational constants (GHz): 1.681, 0.845, 0.593